Computed electron affinities of radicals (isolated molecules, 298.15 K, ±0.5 kcal/mol)

| radical | anion | electron affinity (kcal/mol) |
| --- | --- | --- |
| Cc1ccc(C(C[NH])Cc2ccc(Cl)cc2)cc1 | Cc1ccc(C(C[NH-])Cc2ccc(Cl)cc2)cc1 | 31.4 |
| N#C[CH]OC(=O)NCO | N#C[CH-]OC(=O)NCO | 40.8 |
| [CH2]C(=O)NC1CCCCC1S | [CH2-]C(=O)NC1CCCCC1S | 42.0 |
| CC(=O)[CH]C1COOC1 | CC(=O)[CH-]C1COOC1 | 49.1 |
| [CH2]C(=O)CC1COOC1 | [CH2-]C(=O)CC1COOC1 | 50.1 |
| CC(=O)NC1CCCCC1[S] | CC(=O)NC1CCCCC1[S-] | 61.3 |
| N#CCOC(=O)NC[O] | N#CCOC(=O)NC[O-] | 65.1 |
| CC(=O)[N]C1CCCCC1S | CC(=O)[N-]C1CCCCC1S | 67.7 |
| N#CCOC(=O)[N]CO | N#CCOC(=O)[N-]CO | 81.3 |